Relaxed molecules, computed positions (Å). Atoms in the order of the SMILES, hydrogens last

NCCC(=S)Br

atom  x (Å)   y (Å)   z (Å)
N1    -0.132  -0.929  1.448
C2    -0.745  -0.696  0.157
C3    0.155   -0.049  -0.920
C4    0.637   1.301   -0.503
S5    2.098   1.668   0.049
Br6   -0.757  2.620   -0.593
H7    0.140   -0.058  1.886
H8    0.709   -1.485  1.356
H9    -1.083  -1.652  -0.243
H10   -1.630  -0.077  0.300
H11   -0.414  0.040   -1.846
H12   1.026   -0.681  -1.091

Bonds of each atom but hydrogen, with their lengths:
N1: C2 1.448, H7 1.012, H8 1.012
C2: N1 1.448, C3 1.545, H9 1.090, H10 1.089
C3: C2 1.545, C4 1.493, H11 1.090, H12 1.090
C4: C3 1.493, S5 1.604, Br6 1.921
S5: C4 1.604
Br6: C4 1.921

Double bond: C4=S5

C=C[C@@H](N/C=C\C)S(C)(=O)=O

atom  x (Å)   y (Å)   z (Å)
C1    0.787   -2.668  -1.689
C2    1.055   -2.328  -0.431
C3    0.898   -0.931  0.097
N4    0.245   -0.038  -0.809
C5    0.525   1.328   -0.755
C6    -0.362  2.312   -0.946
C7    -1.830  2.101   -1.163
S8    -0.039  -1.061  1.661
C9    0.156   0.524   2.417
O10   0.601   -2.037  2.497
O11   -1.423  -1.211  1.303
H12   0.444   -1.937  -2.406
H13   0.921   -3.686  -2.020
H14   1.402   -3.061  0.285
H15   1.871   -0.522  0.382
H16   -0.733  -0.266  -0.926
H17   1.573   1.555   -0.597
H18   0.023   3.320   -0.979
H19   -2.075  2.014   -2.223
H20   -2.402  2.939   -0.768
H21   -2.188  1.199   -0.664
H22   1.206   0.680   2.652
H23   -0.221  1.294   1.749
H24   -0.434  0.480   3.330

Bonds of each atom but hydrogen, with their lengths:
C1: C2 1.330, H12 1.080, H13 1.079
C2: C1 1.330, C3 1.502, H14 1.082
C3: C2 1.502, N4 1.430, S8 1.828, H15 1.093
N4: C3 1.430, C5 1.395, H16 1.011
C5: N4 1.395, C6 1.338, H17 1.084
C6: C5 1.338, C7 1.499, H18 1.080
C7: C6 1.499, H19 1.091, H20 1.089, H21 1.091
S8: C3 1.828, C9 1.767, O10 1.436, O11 1.437
C9: S8 1.767, H22 1.087, H23 1.087, H24 1.088
O10: S8 1.436
O11: S8 1.437

Double bonds: C1=C2, C5=C6, S8=O10, S8=O11

C3 [C@@H]: H15, N4, S8 clockwise seen from C2
C5=C6 Z: N4 and C7 on the same side

CC(=O)N/C(CP(C)C)=N/O

atom  x (Å)   y (Å)   z (Å)
C1    -0.744  3.345   0.118
C2    -0.807  1.910   0.581
O3    -1.822  1.414   1.027
N4    0.388   1.245   0.448
C5    0.740   -0.031  0.912
C6    -0.279  -1.079  1.171
P7    -0.828  -2.067  -0.311
C8    0.767   -2.407  -1.151
C9    -1.463  -0.754  -1.426
N10   2.013   -0.179  1.005
O11   2.352   -1.479  1.417
H12   -0.336  3.960   0.920
H13   -0.113  3.463   -0.762
H14   -1.750  3.682   -0.102
H15   1.186   1.796   0.175
H16   0.136   -1.793  1.878
H17   -1.178  -0.633  1.588
H18   1.337   -3.141  -0.586
H19   0.543   -2.825  -2.133
H20   1.375   -1.510  -1.277
H21   -0.711  -0.004  -1.670
H22   -1.790  -1.232  -2.349
H23   -2.321  -0.266  -0.968
H24   3.305   -1.416  1.495

Bonds of each atom but hydrogen, with their lengths:
C1: C2 1.509, H12 1.090, H13 1.089, H14 1.084
C2: C1 1.509, O3 1.215, N4 1.374
O3: C2 1.215
N4: C2 1.374, C5 1.403, H15 1.007
C5: N4 1.403, C6 1.485, N10 1.285
C6: C5 1.485, P7 1.864, H16 1.087, H17 1.087
P7: C6 1.864, C8 1.834, C9 1.836
C8: P7 1.834, H18 1.088, H19 1.091, H20 1.091
C9: P7 1.836, H21 1.090, H22 1.090, H23 1.088
N10: C5 1.285, O11 1.405
O11: N10 1.405, H24 0.958

Double bonds: C2=O3, C5=N10

C5=N10 E: N4 and O11 on opposite sides

ClCc1ccno1

atom  x (Å)   y (Å)   z (Å)
Cl1   -1.294  -1.576  -1.840
C2    0.304   -0.967  -1.369
C3    0.209   -0.091  -0.172
C4    -0.807  0.327   0.618
C5    -0.152  1.145   1.576
N6    1.138   1.211   1.378
O7    1.377   0.418   0.254
H8    0.711   -0.418  -2.214
H9    0.939   -1.824  -1.167
H10   -1.849  0.088   0.532
H11   -0.573  1.688   2.405

Bonds of each atom but hydrogen, with their lengths:
Cl1: C2 1.774
C2: Cl1 1.774, C3 1.486, H8 1.087, H9 1.086
C3: C2 1.486, C4 1.353, O7 1.343
C4: C3 1.353, C5 1.420, H10 1.073
C5: C4 1.420, N6 1.307, H11 1.077
N6: C5 1.307, O7 1.396
O7: C3 1.343, N6 1.396

Aromatic bonds: C3:C4, C3:O7, C4:C5, C5:N6, N6:O7